Bond dissociation enthalpy by substituent (computed, gas phase, 298.15 K, machine-learned potential, ±0.02 eV):

| substituent | molecule | product | bond dissociation enthalpy (eV) |
| --- | --- | --- | --- |
| 2-thienyl | C#CCC(O)CC(=O)Cc1cccs1 | C#CCC(O)CC(=O)[CH]c1cccs1 + [H] | 3.400 |
| ethynyl | C#CCC(=O)CC(O)CC#C | C#C[CH]C(=O)CC(O)CC#C + [H] | 3.595 |
| methyl | C#CCC(O)CC(=O)CC | C#CCC(O)CC(=O)[CH]C + [H] | 3.953 |
| acetoxy | C#CCC(O)CC(=O)COC(C)=O | C#CCC(O)CC(=O)[CH]OC(C)=O + [H] | 4.022 |
| 2-oxopropyl | C#CCC(O)CC(=O)CCC(C)=O | C#CCC(O)CC(=O)[CH]CC(C)=O + [H] | 4.092 |
| H | C#CCC(O)CC(C)=O | C#CCC(O)CC([CH2])=O + [H] | 4.215 |

| substituent | molecule | product | bond dissociation enthalpy (eV) |
| --- | --- | --- | --- |
| carbamoyl | CC(=O)Oc1cc2ccc(C(N)=O)cc2o1 | CC(=O)Oc1cc2ccc(C(N)=O)[c]c2o1 + [H] | 4.925 |
| acetyl | CC(=O)Oc1cc2ccc(C(C)=O)cc2o1 | CC(=O)Oc1cc2ccc(C(C)=O)[c]c2o1 + [H] | 4.960 |
| isopropyl | CC(=O)Oc1cc2ccc(C(C)C)cc2o1 | CC(=O)Oc1cc2ccc(C(C)C)[c]c2o1 + [H] | 4.964 |
| cyclopropyl | CC(=O)Oc1cc2ccc(C3CC3)cc2o1 | CC(=O)Oc1cc2ccc(C3CC3)[c]c2o1 + [H] | 4.972 |
| methylthio | CSc1ccc2cc(OC(C)=O)oc2c1 | CSc1[c]c2oc(OC(C)=O)cc2cc1 + [H] | 4.974 |
| vinyl | C=Cc1ccc2cc(OC(C)=O)oc2c1 | C=Cc1[c]c2oc(OC(C)=O)cc2cc1 + [H] | 4.977 |
| aminomethyl | CC(=O)Oc1cc2ccc(CN)cc2o1 | CC(=O)Oc1cc2ccc(CN)[c]c2o1 + [H] | 4.982 |
| methyl | CC(=O)Oc1cc2ccc(C)cc2o1 | CC(=O)Oc1cc2ccc(C)[c]c2o1 + [H] | 4.986 |
| H | CC(=O)Oc1cc2ccccc2o1 | CC(=O)Oc1cc2ccc[c]c2o1 + [H] | 4.989 |
| hydroxymethyl | CC(=O)Oc1cc2ccc(CO)cc2o1 | CC(=O)Oc1cc2ccc(CO)[c]c2o1 + [H] | 4.994 |
| mercapto | CC(=O)Oc1cc2ccc(S)cc2o1 | CC(=O)Oc1cc2ccc(S)[c]c2o1 + [H] | 4.996 |
| acetamido | CC(=O)Nc1ccc2cc(OC(C)=O)oc2c1 | CC(=O)Nc1[c]c2oc(OC(C)=O)cc2cc1 + [H] | 5.013 |
| hydroxy | CC(=O)Oc1cc2ccc(O)cc2o1 | CC(=O)Oc1cc2ccc(O)[c]c2o1 + [H] | 5.034 |
| methoxycarbonyl | COC(=O)c1ccc2cc(OC(C)=O)oc2c1 | COC(=O)c1[c]c2oc(OC(C)=O)cc2cc1 + [H] | 5.035 |
| carboxy | CC(=O)Oc1cc2ccc(C(=O)O)cc2o1 | CC(=O)Oc1cc2ccc(C(=O)O)[c]c2o1 + [H] | 5.043 |
| bromo | CC(=O)Oc1cc2ccc(Br)cc2o1 | CC(=O)Oc1cc2ccc(Br)[c]c2o1 + [H] | 5.046 |
| trifluoromethyl | CC(=O)Oc1cc2ccc(C(F)(F)F)cc2o1 | CC(=O)Oc1cc2ccc(C(F)(F)F)[c]c2o1 + [H] | 5.062 |
| chloro | CC(=O)Oc1cc2ccc(Cl)cc2o1 | CC(=O)Oc1cc2ccc(Cl)[c]c2o1 + [H] | 5.069 |
| fluoro | CC(=O)Oc1cc2ccc(F)cc2o1 | CC(=O)Oc1cc2ccc(F)[c]c2o1 + [H] | 5.108 |
| nitro | CC(=O)Oc1cc2ccc([N+](=O)[O-])cc2o1 | CC(=O)Oc1cc2ccc([N+](=O)[O-])[c]c2o1 + [H] | 5.118 |